**Bond lengths and angles, computed (isolated molecules, atoms numbered as in the SMILES, hydrogens last)**

**COCC(=O)/C=C(\N)O**

bond: length (Å)
- C1-O2: 1.409
- O2-C3: 1.406
- C3-C4: 1.515
- C4=O5: 1.241
- C4-C6: 1.423
- C6=C7: 1.375
- C7-N8: 1.329
- C7-O9: 1.345

angle: value (degrees)
- C1-O2-C3: 111.2
- O2-C3-C4: 112.1
- C3-C4-O5: 116.4
- C3-C4-C6: 118.6
- O5-C4-C6: 125.0
- C4-C6-C7: 120.3
- C6-C7-N8: 124.2
- C6-C7-O9: 122.7
- N8-C7-O9: 113.1

**COCC(=O)/C=C(/O)C(F)F**

bond: length (Å)
- C1-O2: 1.411
- O2-C3: 1.403
- C3-C4: 1.517
- C4=O5: 1.220
- C4-C6: 1.463
- C6=C7: 1.343
- C7-O8: 1.344
- C7-C9: 1.510
- C9-F10: 1.370
- C9-F11: 1.353

angle: value (degrees)
- C1-O2-C3: 111.4
- O2-C3-C4: 111.9
- C3-C4-O5: 117.6
- C3-C4-C6: 117.6
- O5-C4-C6: 124.7
- C4-C6-C7: 123.5
- C6-C7-O8: 119.9
- C6-C7-C9: 124.9
- O8-C7-C9: 115.2
- C7-C9-F10: 107.7
- C7-C9-F11: 109.7
- F10-C9-F11: 106.3

**COCC(=O)/C=C(\O)CO**

bond: length (Å)
- C1-O2: 1.411
- O2-C3: 1.402
- C3-C4: 1.510
- C4=O5: 1.239
- C4-C6: 1.438
- C6=C7: 1.359
- C7-O8: 1.326
- C7-C9: 1.499
- C9-O10: 1.410

angle: value (degrees)
- C1-O2-C3: 111.3
- O2-C3-C4: 111.3
- C3-C4-O5: 117.2
- C3-C4-C6: 120.1
- O5-C4-C6: 122.8
- C4-C6-C7: 119.5
- C6-C7-O8: 123.1
- C6-C7-C9: 124.4
- O8-C7-C9: 112.5
- C7-C9-O10: 111.8